**Isomers, calculated (isolated molecules, 298.15 K)**

C7H11NO2S (±0.9 kJ/mol)

isomer,ΔH relative to the lowest isomer listed (kJ/mol)
C=C[C@@H](O/C=C/SC)C(N)=O,6
C=C[C@@H](O/C=C\SC)C(N)=O,0

C11H16NOP (±1 kJ/mol)

isomer,ΔH relative to the lowest isomer listed (kJ/mol)
Cc1ccc(C/C(=N/O)P(C)C)cc1,3
Cc1ccc(C/C(=N\O)P(C)C)cc1,0

C7H14O2S2 (±2 kJ/mol)

isomer,ΔH relative to the lowest isomer listed (kJ/mol)
CC(=O)OCSSCC(C)C,0
CS(=O)(=O)[C@@H]1CCCSCC1,73
COCCSSCCC(C)=O,91
CS(=O)(=O)[C@H]1CC[C@H](S)CC1,38